**Effects of one substituent (computed, gas phase, 298.15 K, from a machine-learned potential, ±0.5 kcal/mol)**

**Bond dissociation enthalpy**

substituent: molecule | product | bond dissociation enthalpy (kcal/mol)
carboxy: O=C(O)CC(O)CBr | O=C(O)C[CH]CBr + [OH] | 94.5
formyl: O=CCC(O)CBr | O=CC[CH]CBr + [OH] | 94.3
acetyl: CC(=O)CC(O)CBr | CC(=O)C[CH]CBr + [OH] | 95.1
chloro: OC(CCl)CBr | [OH] + ClC[CH]CBr | 93.9
aminomethyl: NCCC(O)CBr | NCC[CH]CBr + [OH] | 95.5

**Proton affinity**

substituent: molecule | product | proton affinity (kcal/mol)
benzyl: NC(CCc1ccccc1)C(F)(F)F | [NH3+]C(CCc1ccccc1)C(F)(F)F | 216.3
propynyl: CC#CCC(N)C(F)(F)F | CC#CCC([NH3+])C(F)(F)F | 211.6
H: CC(N)C(F)(F)F | CC([NH3+])C(F)(F)F | 205.3
carboxy: NC(CC(=O)O)C(F)(F)F | [NH3+]C(CC(=O)O)C(F)(F)F | 212.0
fluoromethyl: NC(CCF)C(F)(F)F | [NH3+]C(CCF)C(F)(F)F | 210.7